A relaxed molecule, calculated positions (Å). Atoms in no particular order

22
C6H14N2
N 0.621 1.111 -0.402
C 0.394 -0.026 -2.622
H -1.322 -2.917 3.006
H -0.352 2.767 -1.176
H -0.531 0.486 -2.880
N -1.396 -2.163 2.336
H 0.725 -1.795 2.255
C -0.536 1.974 -0.454
H 2.188 0.308 -1.475
H 0.934 -0.232 -3.545
H 1.496 1.769 -2.156
H -0.698 2.426 0.523
H -1.241 0.454 1.515
H -1.436 -2.583 1.416
H 1.434 -0.598 0.434
C -0.229 -1.280 2.422
C 0.577 0.063 0.500
C 1.247 0.818 -1.682
H -0.204 -0.888 3.441
H -1.453 1.443 -0.739
C -0.356 -0.164 1.439
H 0.136 -0.976 -2.154

SMILES: CCN(C)/C=C/CN